Computed enthalpies of homolysis (isolated molecules, 298.15 K, machine-learned potential, ±2 kJ/mol)

**COC(C)CCC(C)C**

| bond | radicals formed | enthalpy of homolysis (kJ/mol) |
| --- | --- | --- |
| C-H | [CH2]C(CCC(C)C)OC + [H] (hydrogen atom) | 426.3 |
| C-H | [CH2]C(C)CCC(C)OC + [H] (hydrogen atom) | 425.7 |
| C-H | COC(C)C[CH]C(C)C + [H] (hydrogen atom) | 415.8 |
| C-H | COC(C)[CH]CC(C)C + [H] (hydrogen atom) | 414.2 |
| C-H | COC(C)CC[C](C)C + [H] (hydrogen atom) | 404.5 |
| C-H | [CH2]OC(C)CCC(C)C + [H] (hydrogen atom) | 397.8 |
| C-H | CO[C](C)CCC(C)C + [H] (hydrogen atom) | 396.8 |
| C-C | [CH2]C(C)OC + [CH2]C(C)C | 376.6 |
| C-C | C[CH]CCC(C)OC + [CH3] (methyl radical) | 368.5 |
| C-C | [CH2]CC(C)OC + C[CH]C (isopropyl radical) | 364.6 |
| C-O | C[O] (methoxy radical) + C[CH]CCC(C)C | 360.7 |
| C-C | CO[CH]CCC(C)C + [CH3] (methyl radical) | 360.3 |
| C-C | C[CH]OC + [CH2]CC(C)C | 355.9 |
| C-O | [CH3] (methyl radical) + CC(C)CCC(C)[O] | 350.6 |

**COC(C)CCC=O**

| bond | radicals formed | enthalpy of homolysis (kJ/mol) |
| --- | --- | --- |
| C-H | [CH2]C(CCC=O)OC + [H] (hydrogen atom) | 426.9 |
| C-H | COC(C)[CH]CC=O + [H] (hydrogen atom) | 421.4 |
| C-H | CO[C](C)CCC=O + [H] (hydrogen atom) | 399.6 |
| C-H | [CH2]OC(C)CCC=O + [H] (hydrogen atom) | 398.5 |
| C-H | COC(C)C[CH]C=O + [H] (hydrogen atom) | 381.0 |
| C-H | COC(C)CC[C]=O + [H] (hydrogen atom) | 373.8 |
| C-O | C[O] (methoxy radical) + C[CH]CCC=O | 364.3 |
| C-C | CO[CH]CCC=O + [CH3] (methyl radical) | 362.6 |
| C-C | C[CH]OC + [CH2]CC=O | 360.5 |
| C-C | [CH2]C(C)OC + [CH2]C=O | 355.3 |
| C-C | [CH2]CC(C)OC + [CH]=O (formyl radical) | 354.3 |
| C-O | [CH3] (methyl radical) + CC([O])CCC=O | 348.4 |

**COC(C)CCCO**

| bond | radicals formed | enthalpy of homolysis (kJ/mol) |
| --- | --- | --- |
| O-H | COC(C)CCC[O] + [H] (hydrogen atom) | 442.6 |
| C-H | [CH2]C(CCCO)OC + [H] (hydrogen atom) | 426.2 |
| C-H | COC(C)C[CH]CO + [H] (hydrogen atom) | 411.6 |
| C-H | COC(C)[CH]CCO + [H] (hydrogen atom) | 410.6 |
| C-H | [CH2]OC(C)CCCO + [H] (hydrogen atom) | 404.6 |
| C-O | [CH2]CCC(C)OC + [OH] (hydroxyl radical) | 400.1 |
| C-H | CO[C](C)CCCO + [H] (hydrogen atom) | 396.0 |
| C-H | COC(C)CC[CH]O + [H] (hydrogen atom) | 394.5 |
| C-C | [CH2]C(C)OC + [CH2]CO | 385.2 |
| C-C | [CH2]CC(C)OC + [CH2]O | 367.4 |
| C-O | C[O] (methoxy radical) + C[CH]CCCO | 367.3 |
| C-C | C[CH]OC + [CH2]CCO | 363.6 |
| C-C | CO[CH]CCCO + [CH3] (methyl radical) | 360.5 |
| C-O | [CH3] (methyl radical) + CC([O])CCCO | 350.7 |

**COC(C)CCCl**

| bond | radicals formed | enthalpy of homolysis (kJ/mol) |
| --- | --- | --- |
| C-H | [CH2]C(CCCl)OC + [H] (hydrogen atom) | 427.0 |
| C-H | COC(C)[CH]CCl + [H] (hydrogen atom) | 416.7 |
| C-H | COC(C)C[CH]Cl + [H] (hydrogen atom) | 410.9 |
| C-H | CO[C](C)CCCl + [H] (hydrogen atom) | 401.1 |
| C-H | [CH2]OC(C)CCCl + [H] (hydrogen atom) | 400.0 |
| C-C | [CH2]C(C)OC + [CH2]Cl | 380.0 |
| C-O | C[O] (methoxy radical) + C[CH]CCCl | 365.6 |
| C-C | CO[CH]CCCl + [CH3] (methyl radical) | 362.7 |
| C-C | C[CH]OC + [CH2]CCl | 360.6 |
| C-Cl | [CH2]CC(C)OC + [Cl] (chlorine atom) | 359.5 |
| C-O | [CH3] (methyl radical) + CC([O])CCCl | 351.5 |

**COC(C)CCN(C)C**

| bond | radicals formed | enthalpy of homolysis (kJ/mol) |
| --- | --- | --- |
| C-H | [CH2]C(CCN(C)C)OC + [H] (hydrogen atom) | 426.1 |
| C-H | COC(C)[CH]CN(C)C + [H] (hydrogen atom) | 417.1 |
| C-H | CO[C](C)CCN(C)C + [H] (hydrogen atom) | 399.6 |
| C-H | [CH2]OC(C)CCN(C)C + [H] (hydrogen atom) | 399.3 |
| C-H | [CH2]N(C)CCC(C)OC + [H] (hydrogen atom) | 394.2 |
| C-H | COC(C)C[CH]N(C)C + [H] (hydrogen atom) | 389.2 |
| C-O | C[O] (methoxy radical) + C[CH]CCN(C)C | 362.6 |
| C-C | CO[CH]CCN(C)C + [CH3] (methyl radical) | 362.4 |
| C-C | C[CH]OC + [CH2]CN(C)C | 357.8 |
| C-O | [CH3] (methyl radical) + CC([O])CCN(C)C | 348.0 |
| C-C | [CH2]C(C)OC + [CH2]N(C)C | 345.6 |
| C-N | [CH2]CC(C)OC + C[N]C | 333.3 |
| C-N | C[N]CCC(C)OC + [CH3] (methyl radical) | 324.6 |

**COC(C)CCNC(C)=O**

| bond | radicals formed | enthalpy of homolysis (kJ/mol) |
| --- | --- | --- |
| N-H | COC(C)CC[N]C(C)=O + [H] (hydrogen atom) | 452.6 |
| C-H | [CH2]C(CCNC(C)=O)OC + [H] (hydrogen atom) | 426.7 |
| C-H | COC(C)[CH]CNC(C)=O + [H] (hydrogen atom) | 422.0 |
| C-H | [CH2]C(=O)NCCC(C)OC + [H] (hydrogen atom) | 411.8 |
| C-N | [CH2]CC(C)OC + CC([NH])=O | 406.7 |
| C-N | COC(C)CC[NH] + C[C]=O (acetyl radical) | 405.1 |
| C-H | [CH2]OC(C)CCNC(C)=O + [H] (hydrogen atom) | 401.3 |
| C-H | CO[C](C)CCNC(C)=O + [H] (hydrogen atom) | 399.8 |
| C-H | COC(C)C[CH]NC(C)=O + [H] (hydrogen atom) | 384.1 |
| C-C | COC(C)CCN[C]=O + [CH3] (methyl radical) | 367.6 |
| C-O | C[O] (methoxy radical) + C[CH]CCNC(C)=O | 366.6 |
| C-C | C[CH]OC + [CH2]CNC(C)=O | 366.2 |
| C-C | CO[CH]CCNC(C)=O + [CH3] (methyl radical) | 363.0 |
| C-C | [CH2]C(C)OC + [CH2]NC(C)=O | 359.6 |
| C-O | [CH3] (methyl radical) + CC(=O)NCCC(C)[O] | 351.2 |